Bond dissociation enthalpies (calculated, isolated molecules, 298.15 K, some bonds left out, machine-learned potential, ±0.4 kcal/mol)

**[N-]=[N+]=CCF**

| bond | radicals formed | bond dissociation enthalpy (kcal/mol) |
| --- | --- | --- |
| C-H | [N-]=[N+]=[C]CF + [H] (hydrogen atom) | 97.8 |
| C-F | [CH2]C=[N+]=[N-] + [F] (fluorine atom) | 95.6 |
| C-C | [CH]=[N+]=[N-] + [CH2]F | 89.2 |
| C-H | [N-]=[N+]=C[CH]F + [H] (hydrogen atom) | 78.2 |

**CCC1CCCC1 (ethylcyclopentane)**

| bond | radicals formed | bond dissociation enthalpy (kcal/mol) |
| --- | --- | --- |
| C-H | [CH2]CC1CCCC1 + [H] (hydrogen atom) | 101.2 |
| C-H | C[CH]C1CCCC1 + [H] (hydrogen atom) | 98.7 |
| C-H | CCC1[CH]CCC1 + [H] (hydrogen atom) | 96.3 |
| C-H | CCC1C[CH]CC1 + [H] (hydrogen atom) | 96.0 |
| C-H | CC[C]1CCCC1 + [H] (hydrogen atom) | 95.0 |
| C-C | [CH3] (methyl radical) + [CH2]C1CCCC1 | 89.1 |
| C-C | [CH2]C (ethyl radical) + [CH]1CCCC1 | 85.0 |

**CSSCC1CO1**

| bond | radicals formed | bond dissociation enthalpy (kcal/mol) |
| --- | --- | --- |
| C-H | CSSCC1[CH]O1 + [H] (hydrogen atom) | 103.8 |
| C-H | CSSC[C]1CO1 + [H] (hydrogen atom) | 103.6 |
| C-H | [CH2]SSCC1CO1 + [H] (hydrogen atom) | 95.4 |
| C-H | CSS[CH]C1CO1 + [H] (hydrogen atom) | 93.8 |
| C-C | [CH2]SSC + [CH]1CO1 | 90.7 |
| S-S | C[S] + [S]CC1CO1 | 65.2 |
| C-S | [CH3] (methyl radical) + [S]SCC1CO1 | 59.5 |
| C-S | CS[S] + [CH2]C1CO1 | 56.8 |

**Cc1nccnn1**

| bond | radicals formed | bond dissociation enthalpy (kcal/mol) |
| --- | --- | --- |
| C-H | Cc1nc[c]nn1 + [H] (hydrogen atom) | 109.2 |
| C-H | Cc1n[c]cnn1 + [H] (hydrogen atom) | 104.6 |
| C-C | [CH3] (methyl radical) + [c]1nccnn1 | 104.6 |
| C-H | [CH2]c1nccnn1 + [H] (hydrogen atom) | 92.8 |

**OB(O)c1c[nH]cn1**

| bond | radicals formed | bond dissociation enthalpy (kcal/mol) |
| --- | --- | --- |
| B-O | [OH] (hydroxyl radical) + O[B]c1c[nH]cn1 | 150.9 |
| C-B | O[B]O + [c]1c[nH]cn1 | 128.0 |
| C-H | OB(O)c1[c][nH]cn1 + [H] (hydrogen atom) | 122.3 |
| O-H | [O]B(O)c1c[nH]cn1 + [H] (hydrogen atom) | 119.8 |
| C-H | OB(O)c1c[nH][c]n1 + [H] (hydrogen atom) | 116.7 |
| N-H | OB(O)C1=C[N]C=N1 + [H] (hydrogen atom) | 104.7 |

**ClCC1=NCCO1**

| bond | radicals formed | bond dissociation enthalpy (kcal/mol) |
| --- | --- | --- |
| C-C | [CH2]Cl + [C]1=NCCO1 | 103.7 |
| C-H | ClCC1=NC[CH]O1 + [H] (hydrogen atom) | 95.6 |
| C-H | ClCC1=N[CH]CO1 + [H] (hydrogen atom) | 86.6 |
| C-Cl | [Cl] (chlorine atom) + [CH2]C1=NCCO1 | 73.4 |

**CC(C)(CO)CBr**

| bond | radicals formed | bond dissociation enthalpy (kcal/mol) |
| --- | --- | --- |
| O-H | CC(C)(C[O])CBr + [H] (hydrogen atom) | 105.2 |
| C-H | [CH2]C(C)(CO)CBr + [H] (hydrogen atom) | 102.1 |
| C-H | CC(C)([CH]Br)CO + [H] (hydrogen atom) | 99.4 |
| C-H | CC(C)([CH]O)CBr + [H] (hydrogen atom) | 96.3 |
| C-O | [CH2]C(C)(C)CBr + [OH] (hydroxyl radical) | 95.6 |
| C-C | C[C](C)CO + [CH2]Br | 89.1 |
| C-C | [CH3] (methyl radical) + C[C](CO)CBr | 84.5 |
| C-C | C[C](C)CBr + [CH2]O | 80.8 |
| C-Br | [CH2]C(C)(C)CO + [Br] (bromine atom) | 72.6 |

**Cc1snnc1O**

| bond | radicals formed | bond dissociation enthalpy (kcal/mol) |
| --- | --- | --- |
| C-O | Cc1[c]nns1 + [OH] (hydroxyl radical) | 116.1 |
| C-C | [CH3] (methyl radical) + Oc1[c]snn1 | 111.4 |
| C-H | [CH2]c1snnc1O + [H] (hydrogen atom) | 87.1 |
| O-H | Cc1snnc1[O] + [H] (hydrogen atom) | 84.4 |